# Bonds broken and formed (computed, isolated molecules, 298.15 K, bond dissociation enthalpies in kJ/mol, machine-learned potential, ±2 kJ/mol)

N#CC[SiH2]c1ccc(F)cc1 + hydrogen, [H][H] -> N#CC[SiH3] + fluorobenzene, Fc1ccccc1
Broken: Si-C in N#CC[SiH2]c1ccc(F)cc1 429.7, H-H in hydrogen, [H][H] 435.4
Formed: Si-H in N#CC[SiH3] 389.5, C-H in fluorobenzene, Fc1ccccc1 475.6
ΔH = 865.1 - 865.1 = -0.0 kJ/mol